# Electron affinities of radicals (calculated, isolated molecules, 298.15 K, machine-learned potential, ±1.8 kJ/mol)

radical: anion; electron affinity (kJ/mol)
[O]CCC=NO: [O-]CCC=NO; 209
[O]N=CCCO: [O-]N=CCCO; 204